# Geometry and vibrations (computed, gas phase, Å, at the energy minimum)

## C[C@@H](CCN(C)C)OS(C)(=O)=O, C7H17NO3S

29
C[C@@H](CCN(C)C)OS(C)(=O)=O
H -0.19 -0.86 0.93
H -0.04 1.16 -1.01
S -1.04 -1.87 -1.25
H 0.93 2.08 2.42
C 1.45 0.35 0.28
H 2.53 -2.20 0.45
O 0.43 -1.40 -0.99
H -2.13 1.65 -0.37
C -0.80 -2.52 -2.86
N -0.50 1.70 0.93
H -0.70 2.64 2.78
H 1.91 0.57 1.25
H -1.77 -2.88 -3.19
H 2.26 0.27 -0.45
C 0.75 -0.99 0.39
H 0.31 3.54 1.63
H -1.49 3.29 -0.08
C -1.70 2.31 0.38
H -0.45 -1.73 -3.51
H -0.09 -3.34 -2.80
C 0.49 1.46 -0.11
C 0.04 2.53 1.99
H 1.05 -3.03 1.00
O -1.38 -2.92 -0.35
C 1.59 -2.08 1.00
H 1.05 2.38 -0.35
H 1.83 -1.83 2.04
H -2.43 2.46 1.17
O -1.90 -0.73 -1.33

Frequencies (harmonic, cm-1): 26, 45, 68, 80, 106, 153, 187, 206, 239, 251, 260, 274, 312, 332, 353, 388, 403, 420, 443, 509, 526, 556, 567, 741, 800, 808, 867, 924, 947, 985, 987, 992, 1015, 1069, 1086, 1098, 1126, 1145, 1159, 1190, 1204, 1217, 1280, 1313, 1316, 1338, 1366, 1386, 1403, 1413, 1419, 1430, 1444, 1465, 1468, 1469, 1477, 1496, 1497, 1500, 1509, 1510, 1511, 1519, 2933, 2935, 2943, 3043, 3046, 3075, 3078, 3082, 3082, 3089, 3098, 3124, 3125, 3138, 3142, 3180, 3190
Zero-point energy: 657 kJ/mol
Entropy at 298.15 K (vibrations below 60 cm^-1 counted as 60): 498.7 J/(mol K)
Rotational constants (GHz): 1.256, 0.535, 0.440

## C1CCC[C@@H](/N=N/COc2nnn[nH]2)NCC1, C9H17N7O

34
C1CCC[C@@H](/N=N/COc2nnn[nH]2)NCC1
H -3.06 -2.48 -1.88
O 1.55 2.52 2.40
H 0.80 -0.98 0.21
H 0.33 -2.08 -2.59
C -1.82 -0.22 0.46
N -0.10 1.47 0.74
C -2.24 -1.85 -1.52
H -3.52 -0.25 -0.85
N 3.85 1.13 0.27
H 3.04 0.39 3.13
H -1.59 1.57 -0.74
H 1.34 4.02 0.99
N -0.11 0.24 -1.27
N 3.13 0.83 2.23
H -2.36 0.32 1.24
C -2.82 -0.97 -0.41
H -1.16 -0.92 0.98
N -0.22 2.70 0.74
H 1.07 -2.96 -1.26
N 2.89 2.08 0.49
H 1.77 -0.67 -1.20
C 0.75 -0.89 -0.88
C 2.46 1.86 1.70
C -1.06 -2.73 -1.10
H 0.15 3.97 2.33
H -3.41 -1.60 0.26
C -0.96 0.81 -0.27
C 0.72 3.38 1.62
N 4.00 0.38 1.30
H -1.09 -2.91 -0.02
C 0.32 -2.20 -1.50
H 0.45 0.97 -1.69
H -1.93 -1.22 -2.36
H -1.18 -3.71 -1.56

Frequencies (harmonic, cm-1): 24, 31, 50, 66, 96, 150, 184, 200, 213, 234, 250, 285, 291, 329, 360, 382, 416, 459, 479, 497, 522, 544, 595, 699, 705, 718, 742, 756, 774, 801, 845, 852, 894, 906, 960, 990, 994, 1010, 1034, 1037, 1048, 1058, 1063, 1076, 1087, 1113, 1136, 1145, 1166, 1186, 1202, 1233, 1270, 1281, 1288, 1307, 1312, 1321, 1333, 1366, 1373, 1383, 1392, 1395, 1401, 1407, 1408, 1424, 1471, 1480, 1483, 1489, 1495, 1499, 1502, 1515, 1521, 1622, 1637, 3016, 3021, 3022, 3026, 3040, 3042, 3048, 3061, 3066, 3071, 3082, 3086, 3095, 3103, 3162, 3557, 3679
Zero-point energy: 756 kJ/mol
Entropy at 298.15 K (vibrations below 60 cm^-1 counted as 60): 520.4 J/(mol K)
Rotational constants (GHz): 0.807, 0.307, 0.249

## C=C[C@@H](C[C@H](C=C)c1ccco1)C(=O)OC, C13H16O3

32
C=C[C@@H](C[C@H](C=C)c1ccco1)C(=O)OC
H -0.33 -1.27 -1.70
H 0.08 -4.12 -0.64
C -3.22 0.32 1.10
C 3.92 0.90 -0.55
H 3.90 0.45 -1.53
C -1.13 2.62 -1.25
H -4.17 0.79 0.93
H -1.90 2.36 -0.53
C -1.32 -0.83 0.85
C -0.10 -1.62 0.48
H 2.88 1.39 1.21
C -2.42 -0.43 0.17
C -0.18 -2.05 -0.96
H -0.10 -3.58 -2.40
O -1.37 -0.39 2.13
H -1.54 2.64 -2.26
C 1.53 0.31 -0.16
H 2.03 -1.56 0.73
C 1.20 -0.85 0.79
H -0.70 3.58 -0.99
H 1.59 -0.04 -1.19
C -2.53 0.31 2.27
H -2.65 -0.64 -0.86
H -2.71 0.73 3.24
O -0.12 1.60 -1.27
H 1.15 -0.47 1.81
C -0.06 -3.32 -1.36
H 4.86 1.34 -0.22
O 0.20 2.01 0.92
H -0.09 -2.52 1.10
C 0.47 1.39 -0.08
C 2.84 0.92 0.23

Frequencies (harmonic, cm-1): 24, 54, 61, 72, 79, 83, 115, 133, 165, 174, 199, 228, 254, 277, 313, 335, 357, 410, 431, 452, 523, 608, 636, 642, 697, 735, 748, 759, 777, 818, 869, 875, 893, 901, 940, 942, 944, 967, 987, 1025, 1025, 1032, 1040, 1056, 1099, 1106, 1136, 1165, 1185, 1186, 1204, 1223, 1232, 1250, 1260, 1273, 1306, 1316, 1328, 1348, 1385, 1392, 1424, 1460, 1468, 1476, 1486, 1496, 1507, 1548, 1632, 1691, 1695, 1791, 3025, 3052, 3063, 3090, 3107, 3142, 3144, 3147, 3153, 3165, 3176, 3236, 3238, 3256, 3268, 3294
Zero-point energy: 695 kJ/mol
Entropy at 298.15 K (vibrations below 60 cm^-1 counted as 60): 543.0 J/(mol K)
Rotational constants (GHz): 0.656, 0.475, 0.374

## C=C[C@H](C[C@H](C=C)C(=O)OC)c1ccco1, C13H16O3

32
C=C[C@H](C[C@H](C=C)C(=O)OC)c1ccco1
H 0.75 2.63 1.30
H -3.68 -0.37 0.70
C -0.80 -2.08 1.83
C -0.46 -3.40 1.38
O 2.48 0.54 -1.62
H 3.97 1.81 -2.29
C -2.97 0.11 0.04
C 0.98 1.58 1.37
H 1.22 -0.22 0.25
H -0.15 -4.24 1.97
H 1.38 1.64 3.44
C -1.53 0.06 0.50
C 3.27 1.08 -2.68
C -3.41 0.66 -1.09
H 2.63 1.56 -3.42
H -0.58 0.29 -1.41
C 1.73 1.44 -0.97
C 1.33 1.04 2.54
C 0.87 0.80 0.10
C -0.59 -3.37 0.03
H 1.56 -0.01 2.63
O -0.99 -2.14 -0.39
C -1.11 -1.36 0.72
H -2.75 1.14 -1.80
H -0.80 -1.71 2.84
O 1.73 2.62 -1.23
C -0.57 0.78 -0.44
H -0.90 1.81 -0.58
H -1.49 0.53 1.48
H -4.47 0.64 -1.33
H -0.45 -4.11 -0.74
H 3.79 0.24 -3.12

Frequencies (harmonic, cm-1): 5, 28, 44, 56, 77, 88, 93, 138, 149, 166, 192, 208, 237, 274, 299, 326, 366, 414, 429, 484, 545, 595, 611, 647, 695, 746, 757, 769, 791, 820, 876, 878, 898, 922, 937, 942, 944, 972, 983, 1014, 1025, 1028, 1028, 1052, 1084, 1102, 1114, 1178, 1182, 1186, 1198, 1221, 1230, 1243, 1274, 1291, 1315, 1321, 1334, 1358, 1369, 1391, 1423, 1456, 1463, 1479, 1496, 1497, 1508, 1549, 1638, 1690, 1692, 1788, 3039, 3046, 3067, 3083, 3100, 3142, 3148, 3150, 3161, 3163, 3181, 3236, 3244, 3254, 3266, 3291
Zero-point energy: 695 kJ/mol
Entropy at 298.15 K (vibrations below 60 cm^-1 counted as 60): 550.0 J/(mol K)
Rotational constants (GHz): 0.665, 0.348, 0.324

## CC(C)OC(=O)c1[nH]cnc1/N=C/c1ccccc1, C14H15N3O2

34
CC(C)OC(=O)c1[nH]cnc1/N=C/c1ccccc1
H 1.40 -1.46 3.59
H 4.68 2.15 -1.31
H 2.21 -3.28 2.13
C 3.81 1.66 -0.92
N 3.85 0.85 0.16
H -0.90 -0.56 3.29
C 1.15 -3.19 2.34
C -3.48 1.84 -3.35
H -4.37 -0.14 -0.76
H 0.58 -3.48 1.46
H 4.64 0.60 0.73
C -2.12 1.94 -3.09
C -2.38 0.53 -1.15
C -1.56 1.29 -1.99
C -0.68 -1.59 3.03
H -1.27 -1.86 2.15
O 1.09 -0.88 1.65
C 2.35 -0.50 1.52
H -3.90 2.35 -4.21
H 0.90 -3.88 3.16
O 3.26 -0.84 2.24
C 1.80 0.98 -0.60
H -5.35 1.01 -2.71
C -3.74 0.44 -1.41
N 0.44 0.81 -0.76
C -0.12 1.41 -1.75
C 0.79 -1.78 2.74
H -1.93 0.03 -0.30
H -1.48 2.52 -3.74
H 0.45 2.02 -2.44
N 2.59 1.77 -1.41
H -0.98 -2.24 3.85
C -4.29 1.09 -2.51
C 2.57 0.40 0.39

Frequencies (harmonic, cm-1): 20, 29, 37, 60, 70, 98, 101, 122, 185, 200, 218, 219, 256, 260, 278, 331, 369, 393, 411, 424, 452, 488, 506, 582, 585, 622, 632, 666, 702, 734, 773, 777, 798, 844, 855, 862, 864, 889, 940, 941, 952, 960, 965, 996, 1008, 1016, 1016, 1046, 1091, 1099, 1138, 1151, 1173, 1181, 1190, 1214, 1218, 1243, 1303, 1325, 1334, 1351, 1367, 1381, 1389, 1414, 1421, 1430, 1481, 1485, 1490, 1494, 1504, 1519, 1524, 1535, 1606, 1624, 1652, 1662, 1737, 3044, 3047, 3084, 3086, 3121, 3131, 3137, 3142, 3174, 3183, 3193, 3203, 3208, 3260, 3651
Zero-point energy: 717 kJ/mol
Entropy at 298.15 K (vibrations below 60 cm^-1 counted as 60): 565.4 J/(mol K)
Rotational constants (GHz): 0.521, 0.222, 0.159

## CC(C)OC(=O)c1[nH]cnc1/N=C\c1ccccc1, C14H15N3O2

34
CC(C)OC(=O)c1[nH]cnc1/N=C\c1ccccc1
H -3.78 0.03 -0.01
C 2.15 2.63 0.02
C -0.10 -0.16 2.34
H -2.58 -0.62 -2.09
H -3.84 1.35 -1.18
N 1.45 -3.09 1.76
C 0.25 -2.33 0.01
H 2.33 -0.59 1.06
C 1.93 0.40 0.93
H 1.17 -3.65 -1.36
C 2.64 1.33 0.17
C 0.27 2.07 1.40
H -0.73 0.33 3.08
H -0.74 1.72 -1.41
C -2.12 0.08 -1.39
H 2.70 3.34 -0.58
H 0.59 4.01 0.54
C 1.80 -3.73 0.67
H -0.65 2.36 1.90
C 0.96 3.00 0.64
C -1.24 1.06 -2.13
O -0.59 -1.99 -2.15
C -0.59 -1.67 -0.98
H 2.55 -4.50 0.62
H -1.84 1.67 -2.80
O -1.33 -0.69 -0.46
H -2.71 1.43 0.18
C 0.48 -2.20 1.36
C 0.73 0.76 1.54
N -0.19 -1.43 2.30
H -0.49 0.54 -2.71
N 1.11 -3.32 -0.41
H 3.57 1.05 -0.29
C -3.18 0.76 -0.55

Frequencies (harmonic, cm-1): 22, 46, 50, 70, 81, 84, 116, 140, 179, 198, 216, 224, 264, 282, 307, 328, 390, 411, 421, 435, 472, 486, 511, 568, 620, 624, 651, 663, 684, 708, 766, 767, 794, 837, 852, 856, 862, 870, 930, 940, 950, 958, 961, 976, 993, 1010, 1017, 1049, 1096, 1107, 1140, 1152, 1175, 1180, 1202, 1206, 1213, 1222, 1291, 1307, 1326, 1357, 1366, 1379, 1413, 1417, 1423, 1430, 1482, 1489, 1494, 1496, 1503, 1516, 1519, 1532, 1582, 1628, 1649, 1717, 1740, 3042, 3045, 3084, 3103, 3119, 3128, 3136, 3142, 3169, 3185, 3195, 3206, 3213, 3265, 3654
Zero-point energy: 718 kJ/mol
Entropy at 298.15 K (vibrations below 60 cm^-1 counted as 60): 555.5 J/(mol K)
Rotational constants (GHz): 0.471, 0.377, 0.281